**Computed vibrations (gas phase, harmonic)**

C#CN1CC[C@@H](C(F)(F)F)C1, C7H8F3N:

Harmonic vibrations (cm^-1): 36, 77, 106, 150, 201, 250, 272, 331, 404, 439, 501, 528, 540, 549, 601, 644, 665, 684, 779, 850, 915, 963, 985, 1030, 1076, 1104, 1160, 1180, 1184, 1214, 1225, 1258, 1284, 1306, 1315, 1336, 1374, 1393, 1433, 1501, 1518, 1531, 2192, 3004, 3017, 3088, 3107, 3124, 3129, 3144, 3473
Zero-point energy: 378 kJ/mol
Entropy at 298.15 K (vibrations below 60 cm^-1 counted as 60): 416.6 J/(mol K)
Rotational constants (GHz): 2.477, 0.652, 0.594

O=C[C@@H]1[C@@H]2CCN[C@@H]2C[C@@H]1C(=O)O, C9H13NO3:

Harmonic vibrations (cm^-1): 55, 78, 139, 169, 180, 190, 263, 284, 320, 380, 401, 463, 534, 564, 592, 659, 683, 753, 772, 806, 828, 863, 898, 903, 927, 955, 979, 1006, 1018, 1047, 1049, 1064, 1078, 1104, 1126, 1161, 1202, 1209, 1225, 1235, 1256, 1274, 1304, 1317, 1329, 1333, 1344, 1359, 1368, 1376, 1396, 1424, 1432, 1490, 1500, 1502, 1525, 1767, 1799, 2975, 2997, 3000, 3034, 3056, 3066, 3080, 3095, 3101, 3107, 3110, 3148, 3538
Zero-point energy: 578 kJ/mol
Entropy at 298.15 K (vibrations below 60 cm^-1 counted as 60): 429.6 J/(mol K)
Rotational constants (GHz): 1.027, 0.869, 0.672

O=C[C@@H]1[C@@H]2CCN[C@H]2C[C@@H]1C(=O)O, C9H13NO3:

Harmonic vibrations (cm^-1): 41, 76, 88, 108, 144, 161, 209, 234, 297, 353, 366, 426, 522, 559, 591, 600, 618, 631, 705, 771, 813, 817, 870, 880, 923, 933, 952, 998, 1012, 1023, 1043, 1060, 1122, 1133, 1151, 1157, 1179, 1186, 1213, 1231, 1239, 1256, 1296, 1303, 1308, 1314, 1339, 1364, 1387, 1388, 1411, 1421, 1426, 1440, 1504, 1506, 1533, 1776, 1825, 2928, 2968, 3026, 3039, 3054, 3056, 3072, 3080, 3082, 3117, 3137, 3552, 3774
Zero-point energy: 575 kJ/mol
Entropy at 298.15 K (vibrations below 60 cm^-1 counted as 60): 448.7 J/(mol K)
Rotational constants (GHz): 1.637, 0.588, 0.509